## Conformers (computed, isolated molecules, atoms numbered as in the SMILES, hydrogens last, machine-learned potential, ±0.4 kJ/mol)

### CC/C=C\C(=O)CC(=O)O

conformer: shape | energy above the lowest (kJ/mol)
1: C1-C2-C3-C4 -91°; C3-C4-C5-O6 14°; C4-C5-C7-C8 171°; C5-C7-C8-O9 -170°; C7-C8-O10-H20 -4°; hydrogen bond O10-H···O6 1.71 Å | 0.0
2: C1-C2-C3-C4 141°; C3-C4-C5-O6 14°; C4-C5-C7-C8 -173°; C5-C7-C8-O9 172°; C7-C8-O10-H20 4°; hydrogen bond O10-H···O6 1.71 Å | 1.3
3: C1-C2-C3-C4 -93°; C3-C4-C5-O6 19°; C4-C5-C7-C8 -68°; C5-C7-C8-O9 8°; C7-C8-O10-H20 180° | 5.0
4: C1-C2-C3-C4 -172°; C3-C4-C5-O6 -6°; C4-C5-C7-C8 67°; C5-C7-C8-O9 -8°; C7-C8-O10-H20 -180° | 6.6
5: C1-C2-C3-C4 119°; C3-C4-C5-O6 5°; C4-C5-C7-C8 68°; C5-C7-C8-O9 -1°; C7-C8-O10-H20 -179° | 7.1

### CC/C=C\C(=O)CC(C)(C)C

1: C1-C2-C3-C4 -93°; C3-C4-C5-O6 18°; C4-C5-C7-C8 -98°; C5-C7-C8-C9 177° | 0.0
2: C1-C2-C3-C4 -87°; C3-C4-C5-O6 10°; C4-C5-C7-C8 -97°; C5-C7-C8-C9 56° | 0.2
3: C1-C2-C3-C4 133°; C3-C4-C5-O6 15°; C4-C5-C7-C8 178°; C5-C7-C8-C9 -179° | 1.5
4: C1-C2-C3-C4 157°; C3-C4-C5-O6 13°; C4-C5-C7-C8 -96°; C5-C7-C8-C9 -63° | 1.5
5: C1-C2-C3-C4 -131°; C3-C4-C5-O6 -20°; C4-C5-C7-C8 96°; C5-C7-C8-C9 -178° | 1.8